# Enthalpies of isomers (computed, gas phase, 298.15 K)

## C16H22N2O3S (±0.014 eV)

isomer	enthalpy above the lowest of these (eV)
O=C(N[C@]12CCC[C@]13CCCCO[C@@H]3SCC2)c1ccno1	0.000
O=C(N[C@]12CCC[C@]13CCCCO[C@H]3SCC2)c1ccno1	0.129
O=C(N[C@]12CCC[C@@]13CCCCO[C@H]3SCC2)c1ccno1	0.296
O=C(N[C@]12CCC[C@@]13CCCCO[C@@H]3SCC2)c1ccno1	0.810

## C12H14N2O2 (±0.03 eV)

isomer	enthalpy above the lowest of these (eV)
C=C(CO/C=C\c1ccc(N)cc1)C(N)=O	0.000
C=C[C@H](C[C@@H](C=C)[N+](=O)[O-])c1ccncc1	3.210
O=[N+]([O-])c1ccc([C@H]2N[C@@H]2C2CCC2)cc1	3.661

## C11H11ClF3NO (±0.012 eV)

isomer	enthalpy above the lowest of these (eV)
CO/C(Cc1ccc(Cl)cc1)=N/CC(F)(F)F	0.000
CO/C(Cc1ccc(Cl)cc1)=N\CC(F)(F)F	0.125

## C14H18N2S2 (±0.012 eV)

isomer	enthalpy above the lowest of these (eV)
C#C[C@]12CC[C@H]1[C@@H](CCCc1ncsn1)CCS2	0.000
C#C[C@]12CC[C@H]1[C@H](CCCc1ncsn1)CCS2	0.041
C#C[C@]12CC[C@@H]1[C@@H](CCCc1ncsn1)CCS2	0.214
C#C[C@]12CC[C@@H]1[C@H](CCCc1ncsn1)CCS2	0.359